Calculated geometry (gas phase, Å, at the energy minimum):

NCOC(=O)OCc1cccs1, C7H9NO3S:

Rotational constants (GHz): 1.937, 0.396, 0.373

21
NCOC(=O)OCc1cccs1 C7H9NO3S
H 1.169 -0.965 4.665
O 1.779 0.067 0.354
H 1.415 1.148 2.661
H -0.225 -2.256 -1.617
O 0.042 -1.366 0.166
H -3.113 1.175 -3.520
S 0.083 1.427 -1.883
H -1.363 3.055 -2.971
H 2.506 -0.239 2.845
C -1.286 2.009 -2.725
C -0.527 -0.182 -1.885
O 0.615 -0.686 2.134
C -1.742 -0.245 -2.513
H 1.268 -1.296 -1.496
C 0.897 -0.596 0.841
N 1.103 -0.011 4.342
H -2.295 -1.167 -2.620
H 0.162 0.320 4.496
C 1.490 0.116 2.990
C 0.206 -1.322 -1.267
C -2.182 1.014 -2.998

Nc1ccc(COC(=O)OCCO)cc1, C10H13NO4:

Rotational constants (GHz): 1.337, 0.236, 0.229

28
Nc1ccc(COC(=O)OCCO)cc1 C10H13NO4
C 3.636 -0.187 -0.054
C -4.124 0.591 2.194
C 2.800 -1.302 -0.139
H 5.524 0.425 0.371
H -2.592 -0.918 1.999
C 1.998 1.087 -1.287
C -1.744 -0.223 -0.361
H -3.920 -1.062 0.827
C 1.578 -1.218 -0.790
C -0.164 0.082 -2.061
N 4.836 -0.253 0.652
H -0.123 0.784 -2.889
H -0.510 -0.886 -2.413
O -2.567 0.453 0.444
H 0.933 -2.084 -0.838
O -1.176 0.647 -1.190
H 3.856 1.886 -0.573
H -3.466 1.286 2.722
H 3.108 -2.235 0.314
H 1.692 2.024 -1.735
H 5.232 -1.175 0.718
O -1.564 -1.412 -0.332
C -3.293 -0.363 1.377
O -5.065 1.285 1.402
H -4.575 1.751 0.720
C 1.160 -0.023 -1.375
H -4.690 0.027 2.932
C 3.220 1.013 -0.635

Nc1ccc(COC(=O)OCCl)cc1, C9H10ClNO3:

Rotational constants (GHz): 1.677, 0.233, 0.224

24
Nc1ccc(COC(=O)OCCl)cc1 C9H10ClNO3
H 2.019 -0.109 -3.557
H -2.402 2.212 0.085
C 0.119 0.197 1.144
H -4.561 -0.387 1.311
N -4.074 0.487 1.212
H 0.057 2.039 0.053
C -0.656 -0.789 1.754
Cl 4.350 -0.310 -3.521
O 2.486 -1.317 -1.957
C 2.142 -0.320 -1.112
C -0.529 1.273 0.542
C 2.694 -0.911 -3.282
C 1.609 0.084 1.126
H -0.170 -1.632 2.228
H -2.626 -1.479 2.246
C -2.686 0.372 1.155
C -2.039 -0.709 1.761
H 2.082 1.048 0.958
C -1.914 1.365 0.550
H -4.475 1.055 0.486
H 2.577 -1.793 -3.896
O 1.944 0.820 -1.432
H 1.985 -0.357 2.045
O 2.068 -0.839 0.101

Nc1ccc(COC(=O)OC[N+](=O)[O-])cc1, C9H10N2O5:

Rotational constants (GHz): 1.466, 0.212, 0.203

26
Nc1ccc(COC(=O)OC[N+](=O)[O-])cc1 C9H10N2O5
C 0.251 1.425 0.142
O -2.939 -4.580 2.124
C -0.798 -1.138 1.442
H -1.402 -3.367 0.503
H 3.267 2.218 -1.209
H -0.449 -4.308 1.710
N 2.070 2.159 -3.573
C -0.483 1.335 -1.039
H -1.464 1.260 1.427
H 2.193 1.818 0.967
C 1.606 1.744 0.061
C -1.044 -3.422 1.525
H 3.065 2.013 -3.604
H 0.020 1.807 2.242
C 0.118 1.561 -2.269
O -1.726 -1.042 0.689
O -2.541 -2.734 3.204
O -0.310 -2.316 1.911
N -2.289 -3.579 2.372
O -0.064 -0.175 1.957
H -0.466 1.494 -3.177
H 1.608 1.754 -4.369
H -1.531 1.074 -0.994
C -0.383 1.160 1.469
C 2.216 1.966 -1.164
C 1.476 1.876 -2.346

Nc1ccc(COC(=O)OCc2ccco2)cc1, C13H13NO4:

Rotational constants (GHz): 0.583, 0.271, 0.210

31
Nc1ccc(COC(=O)OCc2ccco2)cc1 C13H13NO4
H 1.929 1.170 -0.324
H -0.710 3.596 -3.307
O 1.746 -0.734 1.485
C 1.347 -0.347 -1.720
C -0.202 0.373 -3.437
N -1.020 2.654 -3.473
O 0.297 -2.453 1.715
H -4.015 -0.017 2.747
H 0.578 2.945 -1.378
C 1.174 -1.701 1.048
O 1.314 -2.219 -0.167
H -0.806 0.144 -4.305
H 0.163 1.023 3.137
C -0.783 0.518 3.060
H 0.906 -1.676 3.538
C 0.565 -0.617 -2.843
C -0.955 -0.827 3.009
H 2.476 -2.167 -1.801
H 2.986 -1.045 -0.518
C -0.013 -1.967 3.038
O -2.280 -1.130 2.879
C 2.137 -1.438 -1.070
H -0.462 -2.820 3.536
C 0.577 1.945 -1.793
C 1.341 0.948 -1.204
C -0.204 1.669 -2.917
C -2.089 1.094 2.957
C -2.948 0.051 2.847
H -2.350 2.136 2.960
H -1.252 2.507 -4.441
H 0.555 -1.617 -3.257

Nc1ccc(COC(=O)OCc2cccs2)cc1, C13H13NO3S:

Rotational constants (GHz): 0.528, 0.241, 0.189

31
Nc1ccc(COC(=O)OCc2cccs2)cc1 C13H13NO3S
C -1.566 1.376 2.844
C 0.636 -0.118 -3.580
N 0.011 0.583 4.505
H 0.374 -1.145 -3.820
C -1.126 -0.229 -2.055
C 3.895 0.559 -1.495
C 1.845 -0.091 -2.710
C -2.259 1.183 1.659
C 2.269 -1.054 -1.835
C -2.789 -0.131 -0.409
O -2.082 0.508 -1.503
H -1.740 2.266 3.436
H 4.762 1.084 -1.131
H 0.258 -1.476 2.853
H -3.748 0.379 -0.390
C -0.646 0.423 3.285
C -2.061 0.041 0.885
H 0.789 0.446 -4.495
C 3.449 -0.683 -1.138
H 3.943 -1.304 -0.408
H -2.932 -1.181 -0.654
O -0.876 -1.382 -1.806
O -0.494 0.525 -2.957
H 0.107 1.540 4.802
H -2.966 1.934 1.329
H 0.886 0.090 4.573
H 1.735 -1.981 -1.695
C -0.446 -0.726 2.516
S 2.889 1.275 -2.676
C -1.145 -0.911 1.332
H -0.971 -1.798 0.738